# Enthalpies of homolysis (computed, isolated molecules, 298.15 K, some bonds left out, ±2 kJ/mol)

## CCOc1c([N+](=O)[O-])ccc(OC)c1N=Nc1cc[nH]c1

bond	radicals formed	enthalpy of homolysis (kJ/mol)
C-H	CCOc1c([N+](=O)[O-])ccc(OC)c1N=Nc1[c][nH]cc1 + [H]	507
C-H	CCOc1c([N+](=O)[O-])ccc(OC)c1N=Nc1[c]c[nH]c1 + [H]	506
C-H	CCOc1c([N+](=O)[O-])ccc(OC)c1N=Nc1c[c][nH]c1 + [H]	499
C-H	CCOc1c([N+](=O)[O-])[c]cc(OC)c1N=Nc1cc[nH]c1 + [H]	482
C-H	CCOc1c([N+](=O)[O-])c[c]c(OC)c1N=Nc1cc[nH]c1 + [H]	474
C-H	[CH2]COc1c([N+](=O)[O-])ccc(OC)c1N=Nc1cc[nH]c1 + [H]	431
C-O	CCOc1c(N=Nc2cc[nH]c2)[c]ccc1[N+](=O)[O-] + C[O]	414
C-H	[CH2]Oc1ccc([N+](=O)[O-])c(OCC)c1N=Nc1cc[nH]c1 + [H]	411
C-H	C[CH]Oc1c([N+](=O)[O-])ccc(OC)c1N=Nc1cc[nH]c1 + [H]	408
C-O	CC[O] + COc1ccc([N+](=O)[O-])[c]c1N=Nc1cc[nH]c1	404
N-H	CCOc1c([N+](=O)[O-])ccc(OC)c1N=NC1=C[N]C=C1 + [H]	396
C-C	[CH3] + [CH2]Oc1c([N+](=O)[O-])ccc(OC)c1N=Nc1cc[nH]c1	381
C-N	CCOc1c([N+](=O)[O-])ccc(OC)c1N=[N] + [c]1cc[nH]c1	329
C-N	CCOc1[c]c(OC)ccc1[N+](=O)[O-] + [N]=Nc1cc[nH]c1	275
C-O	[CH2]C + COc1ccc([N+](=O)[O-])c([O])c1N=Nc1cc[nH]c1	270
C-O	CCOc1c([N+](=O)[O-])ccc([O])c1N=Nc1cc[nH]c1 + [CH3]	263

## CCOc1c[nH]c(C(=O)OC)c1

bond	radicals formed	enthalpy of homolysis (kJ/mol)
C-H	CCOc1[c]c(C(=O)OC)[nH]c1 + [H]	505
C-H	CCOc1[c][nH]c(C(=O)OC)c1 + [H]	502
C-C	CCOc1c[c][nH]c1 + CO[C]=O	495
C-O	CC[O] + COC(=O)c1c[c]c[nH]1	438
C-H	[CH2]COc1c[nH]c(C(=O)OC)c1 + [H]	430
C-O	CCOc1c[nH]c([C]=O)c1 + C[O]	422
C-H	[CH2]OC(=O)c1cc(OCC)c[nH]1 + [H]	414
C-H	C[CH]Oc1c[nH]c(C(=O)OC)c1 + [H]	402
N-H	CCOC1=C[N]C(C(=O)OC)=C1 + [H]	385
C-C	[CH3] + [CH2]Oc1c[nH]c(C(=O)OC)c1	372
C-O	CCOc1c[nH]c(C([O])=O)c1 + [CH3]	365
C-O	[CH2]C + COC(=O)c1cc([O])c[nH]1	258

## CCOc1c[nH]c(OC(N)CO)n1

bond	radicals formed	enthalpy of homolysis (kJ/mol)
C-H	CCOc1[c][nH]c(OC(N)CO)n1 + [H]	471
C-O	CCOc1c[nH][c]n1 + NC([O])CO	467
O-H	CCOc1c[nH]c(OC(N)C[O])n1 + [H]	449
C-O	CC[O] + NC(CO)Oc1n[c]c[nH]1	448
N-H	CCOc1c[nH]c(OC([NH])CO)n1 + [H]	442
C-H	[CH2]COc1c[nH]c(OC(N)CO)n1 + [H]	430
C-H	CCOc1c[nH]c(O[C](N)CO)n1 + [H]	407
C-O	[CH2]C(N)Oc1nc(OCC)c[nH]1 + [OH]	405
C-H	C[CH]Oc1c[nH]c(OC(N)CO)n1 + [H]	405
C-N	CCOc1c[nH]c(O[CH]CO)n1 + [NH2]	391
C-H	CCOc1c[nH]c(OC(N)[CH]O)n1 + [H]	391
C-C	CCOc1c[nH]c(O[CH]N)n1 + [CH2]O	372
C-C	[CH3] + [CH2]Oc1c[nH]c(OC(N)CO)n1	372
N-H	CCOC1=C[N]C(OC(N)CO)=N1 + [H]	326
C-O	[CH2]C + NC(CO)Oc1nc([O])c[nH]1	232
C-O	CCOc1c[nH]c([O])n1 + N[CH]CO	214

## CCOc1c[nH]nn1

bond	radicals formed	enthalpy of homolysis (kJ/mol)
C-H	CCOc1[c][nH]nn1 + [H]	513
C-O	CC[O] + [c]1c[nH]nn1	453
C-H	[CH2]COc1c[nH]nn1 + [H]	431
C-H	C[CH]Oc1c[nH]nn1 + [H]	408
N-H	CCOC1=C[N]N=N1 + [H]	396
C-C	[CH3] + [CH2]Oc1c[nH]nn1	376
C-O	[CH2]C + [O]c1c[nH]nn1	279

## CCOc1cc(C#N)[nH]c1F

bond	radicals formed	enthalpy of homolysis (kJ/mol)
C-C	CCOc1c[c][nH]c1F + [C]#N	589
C-F	CCOc1[c][nH]c(C#N)c1 + [F]	521
C-H	CCOc1[c]c(C#N)[nH]c1F + [H]	505
C-O	CC[O] + N#Cc1c[c]c(F)[nH]1	435
C-H	[CH2]COc1cc(C#N)[nH]c1F + [H]	431
C-H	C[CH]Oc1cc(C#N)[nH]c1F + [H]	403
C-C	[CH3] + [CH2]Oc1cc(C#N)[nH]c1F	374
N-H	CCOC1=C(F)[N]C(C#N)=C1 + [H]	327
C-O	[CH2]C + N#Cc1cc([O])c(F)[nH]1	256

## CCOc1cc(C(=O)Oc2ccnc(S)c2)c(Br)[nH]1

bond	radicals formed	enthalpy of homolysis (kJ/mol)
C-H	CCOc1[c]c(C(=O)Oc2ccnc(S)c2)c(Br)[nH]1 + [H]	508
C-C	CCOc1c[c]c(Br)[nH]1 + O=[C]Oc1ccnc(S)c1	484
C-H	CCOc1cc(C(=O)Oc2[c]c(S)ncc2)c(Br)[nH]1 + [H]	483
C-H	CCOc1cc(C(=O)Oc2[c]cnc(S)c2)c(Br)[nH]1 + [H]	479
C-O	CC[O] + O=C(Oc1ccnc(S)c1)c1c[c][nH]c1Br	455
C-H	CCOc1cc(C(=O)Oc2c[c]nc(S)c2)c(Br)[nH]1 + [H]	453
C-H	[CH2]COc1cc(C(=O)Oc2ccnc(S)c2)c(Br)[nH]1 + [H]	431
C-O	CCOc1cc(C([O])=O)c(Br)[nH]1 + Sc1c[c]ccn1	418
C-H	C[CH]Oc1cc(C(=O)Oc2ccnc(S)c2)c(Br)[nH]1 + [H]	409
C-C	[CH3] + [CH2]Oc1cc(C(=O)Oc2ccnc(S)c2)c(Br)[nH]1	379
C-Br	CCOc1cc(C(=O)Oc2ccnc(S)c2)[c][nH]1 + [Br]	361
S-H	CCOc1cc(C(=O)Oc2ccnc([S])c2)c(Br)[nH]1 + [H]	360
C-S	CCOc1cc(C(=O)Oc2c[c]ncc2)c(Br)[nH]1 + [SH]	356
N-H	CCOC1=CC(C(=O)Oc2ccnc(S)c2)=C(Br)[N]1 + [H]	351
C-O	CCOc1cc([C]=O)c(Br)[nH]1 + [O]c1ccnc(S)c1	340
C-O	[CH2]C + [O]c1cc(C(=O)Oc2ccnc(S)c2)c(Br)[nH]1	218